Deprotonation enthalpies of OCc1cccc(C2CC2)c1 (computed, gas phase, 298.15 K, machine-learned potential, ±2 kJ/mol):

ion formed: atom, deprotonation enthalpy (kJ/mol)
- [O-]Cc1cccc(C2CC2)c1: O, 1547.5